# Tautomers, calculated (gas phase, 298.15 K, from a machine-learned potential, ±0.7 kcal/mol)

tautomer A: tautomer B, ΔH (A to B) (kcal/mol), ΔG (A to B) (kcal/mol)
OC(=NC1CCNC1)n1cc2ccncc2c1: O=C(NC1CCNC1)n1cc2ccncc2c1, -9.2, -10.4